**Calculated geometry of NNc1ccc2ncc(Cl)cc2c1, C9H8ClN3 (isolated molecules, Å, at the energy minimum)**

Rotational constants (GHz): 1.636, 0.374, 0.305

21
NNc1ccc2ncc(Cl)cc2c1
N -2.84 -0.86 -2.21
C 0.23 -0.22 0.71
C -0.72 0.06 -1.50
Cl 1.31 -1.12 4.45
H -0.51 -1.54 2.28
H -1.51 -1.27 -0.02
H 0.33 1.45 -2.78
H 2.04 2.03 -1.09
C 0.31 1.00 -1.80
N -1.61 -0.25 -2.52
C 2.20 0.51 2.48
C 1.24 0.72 0.41
H -2.69 -1.86 -2.11
H 2.97 0.79 3.19
C 1.26 1.32 -0.87
H -1.74 0.48 -3.19
C -0.75 -0.54 -0.26
N 2.21 1.07 1.30
C 0.24 -0.81 1.99
C 1.23 -0.44 2.87
H -3.20 -0.51 -1.33